**Conformers, calculated (isolated molecules, atoms numbered as in the SMILES, hydrogens last, ±0.4 kJ/mol)**

**CS(=O)(=O)/C=C/C(=O)CS(C)(=O)=O**

| conformer | shape | relative energy (kJ/mol) |
| --- | --- | --- |
| 1 | C1-S2-C5-C6 115°; C5-C6-C7-O8 166°; C6-C7-C9-S10 91°; C7-C9-S10-C11 65° | 0.00 |
| 2 | C1-S2-C5-C6 -112°; C5-C6-C7-O8 -7°; C6-C7-C9-S10 87°; C7-C9-S10-C11 69° | 3.67 |
| 3 | C1-S2-C5-C6 -108°; C5-C6-C7-O8 3°; C6-C7-C9-S10 87°; C7-C9-S10-C11 71° | 3.85 |
| 4 | C1-S2-C5-C6 120°; C5-C6-C7-O8 -7°; C6-C7-C9-S10 86°; C7-C9-S10-C11 68° | 7.02 |

**CS(=O)(=O)/C=C\C(=O)CS(C)(=O)=O**

| conformer | shape | relative energy (kJ/mol) |
| --- | --- | --- |
| 1 | C1-S2-C5-C6 -88°; C5-C6-C7-O8 83°; C6-C7-C9-S10 -88°; C7-C9-S10-C11 -72° | 0.00 |
| 2 | C1-S2-C5-C6 84°; C5-C6-C7-O8 -41°; C6-C7-C9-S10 -61°; C7-C9-S10-C11 -61° | 4.08 |
| 3 | C1-S2-C5-C6 86°; C5-C6-C7-O8 -79°; C6-C7-C9-S10 66°; C7-C9-S10-C11 -179° | 8.79 |

**CS(=O)(=O)CC(=O)/C=C/C#N**

| conformer | shape | relative energy (kJ/mol) |
| --- | --- | --- |
| 1 | C1-S2-C5-C6 -67°; S2-C5-C6-O7 96°; C5-C6-C8-C9 -171° | 0.00 |
| 2 | C1-S2-C5-C6 -62°; S2-C5-C6-O7 88°; C5-C6-C8-C9 16° | 1.02 |
| 3 | C1-S2-C5-C6 168°; S2-C5-C6-O7 -121°; C5-C6-C8-C9 177° | 8.82 |
| 4 | C1-S2-C5-C6 -155°; S2-C5-C6-O7 107°; C5-C6-C8-C9 3° | 10.30 |